# Calculated effects of one substituent (isolated molecules, 298.15 K, ±0.02 eV)

## Bond dissociation enthalpy

substituent	molecule	product	bond dissociation enthalpy (eV)
hydroxy	COC(=O)C(N)C(=O)OCO	COC(=O)[C](N)C(=O)OCO + [H]	3.195
acetyl	COC(=O)C(N)C(=O)OCC(C)=O	COC(=O)[C](N)C(=O)OCC(C)=O + [H]	3.234
benzyl	COC(=O)C(N)C(=O)OCCc1ccccc1	COC(=O)[C](N)C(=O)OCCc1ccccc1 + [H]	3.316
H	COC(=O)C(N)C(=O)OC	COC(=O)[C](N)C(=O)OC + [H]	3.277
ethynyl	C#CCOC(=O)C(N)C(=O)OC	C#CCOC(=O)[C](N)C(=O)OC + [H]	3.284
acetamido	COC(=O)C(N)C(=O)OCNC(C)=O	COC(=O)[C](N)C(=O)OCNC(C)=O + [H]	3.248
trifluoromethyl	COC(=O)C(N)C(=O)OCC(F)(F)F	COC(=O)[C](N)C(=O)OCC(F)(F)F + [H]	3.218
fluoro	COC(=O)C(N)C(=O)OCF	COC(=O)[C](N)C(=O)OCF + [H]	3.260
mercapto	COC(=O)C(N)C(=O)OCS	COC(=O)[C](N)C(=O)OCS + [H]	3.211
methyl	CCOC(=O)C(N)C(=O)OC	CCOC(=O)[C](N)C(=O)OC + [H]	3.279
acetoxy	COC(=O)C(N)C(=O)OCOC(C)=O	COC(=O)[C](N)C(=O)OCOC(C)=O + [H]	3.290
ethyl	CCCOC(=O)C(N)C(=O)OC	CCCOC(=O)[C](N)C(=O)OC + [H]	3.223
tert-butyl	COC(=O)C(N)C(=O)OCC(C)(C)C	COC(=O)[C](N)C(=O)OCC(C)(C)C + [H]	3.213
carbamoyl	COC(=O)C(N)C(=O)OCC(N)=O	COC(=O)[C](N)C(=O)OCC(N)=O + [H]	3.207
isopropyl	COC(=O)C(N)C(=O)OCC(C)C	COC(=O)[C](N)C(=O)OCC(C)C + [H]	3.247
methoxycarbonyl	COC(=O)COC(=O)C(N)C(=O)OC	COC(=O)COC(=O)[C](N)C(=O)OC + [H]	3.273
nitro	COC(=O)C(N)C(=O)OC[N+](=O)[O-]	COC(=O)[C](N)C(=O)OC[N+](=O)[O-] + [H]	3.230
aminomethyl	COC(=O)C(N)C(=O)OCCN	COC(=O)[C](N)C(=O)OCCN + [H]	3.202
vinyl	C=CCOC(=O)C(N)C(=O)OC	C=CCOC(=O)[C](N)C(=O)OC + [H]	3.237
dimethylamino	COC(=O)C(N)C(=O)OCN(C)C	COC(=O)[C](N)C(=O)OCN(C)C + [H]	3.241

## Proton affinity

substituent	molecule	product	proton affinity (eV)
isopropenyl	C=CCC(N)(C#N)C(=C)C	C=CCC([NH3+])(C#N)C(=C)C	9.093
4-(trifluoromethyl)phenyl	C=CCC(N)(C#N)c1ccc(C(F)(F)F)cc1	C=CCC([NH3+])(C#N)c1ccc(C(F)(F)F)cc1	8.939
4-cyanophenyl	C=CCC(N)(C#N)c1ccc(C#N)cc1	C=CCC([NH3+])(C#N)c1ccc(C#N)cc1	8.877
methyl	C=CCC(C)(N)C#N	C=CCC(C)([NH3+])C#N	9.037
dihydroxyboryl	C=CCC(N)(C#N)B(O)O	C=CCC([NH3+])(C#N)B(O)O	9.208
H	C=CCC(N)C#N	C=CCC([NH3+])C#N	8.898

substituent	molecule	product	proton affinity (eV)
bromo	CC(CCCO)OC(=O)CBr	CC(CCCO)OC(=[OH+])CBr	9.173
methoxymethyl	COCCC(=O)OC(C)CCCO	COCCC(=[OH+])OC(C)CCCO	9.519
H	CC(=O)OC(C)CCCO	CC(=[OH+])OC(C)CCCO	9.384
trifluoromethoxy	CC(CCCO)OC(=O)COC(F)(F)F	CC(CCCO)OC(=[OH+])COC(F)(F)F	8.945
2-thienyl	CC(CCCO)OC(=O)Cc1cccs1	CC(CCCO)OC(=[OH+])Cc1cccs1	9.299
chloro	CC(CCCO)OC(=O)CCl	CC(CCCO)OC(=[OH+])CCl	9.069